## Calculated isomers (isolated molecules, 298.15 K, ±0.9 kJ/mol)

### C9H10BrN

{"isomer": "NC/C=C/c1cccc(Br)c1", "enthalpy_above_the_lowest_of_these_kj_per_mol": 0.0}
{"isomer": "NC/C=C\\c1cccc(Br)c1", "enthalpy_above_the_lowest_of_these_kj_per_mol": 10.5}

### C14H19ClN6OS

{"isomer": "C=C([C@@H]1CCSN1)[C@](C(=O)c1cnn[nH]1)(N(C)C#N)C(C)(C)Cl", "enthalpy_above_the_lowest_of_these_kj_per_mol": 0.0}
{"isomer": "C=C([C@@H]1CCSN1)[C@@](C(=O)c1cnn[nH]1)(N(C)C#N)C(C)(C)Cl", "enthalpy_above_the_lowest_of_these_kj_per_mol": 13.8}

### C10H14O

{"isomer": "C=C[C@@H]1CC[C@@H](C(=C)C)C1=O", "enthalpy_above_the_lowest_of_these_kj_per_mol": 0.0}
{"isomer": "C=C[C@@H]1CC[C@H](C(=C)C)C1=O", "enthalpy_above_the_lowest_of_these_kj_per_mol": 1.5}

### C11H13N3

{"isomer": "C/N=C(\\CCN)c1ccc(C#N)cc1", "enthalpy_above_the_lowest_of_these_kj_per_mol": 0.0}
{"isomer": "C/N=C(/CCN)c1ccc(C#N)cc1", "enthalpy_above_the_lowest_of_these_kj_per_mol": 0.1}